Electron affinities of radicals (computed, isolated molecules, 298.15 K, ±0.6 kcal/mol):

radical: anion; electron affinity (kcal/mol)
- NCC[N]C(=O)c1cccc([N+](=O)[O-])c1: NCC[N-]C(=O)c1cccc([N+](=O)[O-])c1; 79.5